Reaction enthalpies from bond strengths (calculated, gas phase, 298.15 K, bond dissociation enthalpies in kcal/mol, machine-learned potential, ±0.5 kcal/mol):

CN(CCF)[N+](=O)[O-] + [H][H] → CN[N+](=O)[O-] + CCF
Broken: N-C in CN(CCF)[N+](=O)[O-] 85.7, H-H in [H][H] 104.1
Formed: N-H in CN[N+](=O)[O-] 100.2, C-H in CCF 102.9
ΔH = 189.8 - 203.1 = -13.3 kcal/mol